## Tautomers, computed (gas phase, 298.15 K, from a machine-learned potential, ±1.9 kJ/mol)

| tautomer A | tautomer B | ΔH (A to B) (kJ/mol) | ΔG (A to B) (kJ/mol) | B at equilibrium (%) |
| --- | --- | --- | --- | --- |
| CC=NC(O)=CS | CC=NC(=O)CS | -38 | -41 | >99 |
| CC=NC(O)C=S | CC=NC(=O)CS | -72 | -77 | >99 |
| OC=C1COC(F)C1 | O=CC1COC(F)C1 | -35 | -35 | >99 |
| CN(C)CC(O)C=C(O)O | CN(C)CC(O)CC(=O)O | -89 | -89 | >99 |
| OC(O)=CCc1cccc(Br)c1 | O=C(O)CCc1cccc(Br)c1 | -107 | -105 | >99 |
| C=C(O)OC1COC(C)C1 | CC(=O)OC1COC(C)C1 | -109 | -112 | >99 |
| COC(O)=CSCc1ccccc1 | COC(=O)CSCc1ccccc1 | -103 | -104 | >99 |